Calculated proton affinity by substituent (gas phase, 298.15 K, from a machine-learned potential, ±2 kJ/mol)

| substituent | molecule | product | proton affinity (kJ/mol) |
| --- | --- | --- | --- |
| H | CCCOC(=O)OC | CCCOC(=[OH+])OC | 841.9 |
| 4-pyridyl | CCCOC(=O)OCc1ccncc1 | CCCOC(=[OH+])OCc1ccncc1 | 845.8 |
| ethyl | CCCOC(=O)OCCC | CCCOC(=[OH+])OCCC | 856.4 |
| isopropenyl | C=C(C)COC(=O)OCCC | C=C(C)COC(=[OH+])OCCC | 856.5 |
| propynyl | CC#CCOC(=O)OCCC | CC#CCOC(=[OH+])OCCC | 858.6 |
| acetyl | CCCOC(=O)OCC(C)=O | CCCOC(=[OH+])OCC(C)=O | 861.9 |